## Enthalpies of homolysis (calculated, gas phase, 298.15 K, ±0.4 kcal/mol)

### C=C(C)C=NOC(C)=O

{"bond": "C-H", "radicals_formed": "[CH]=C(C)C=NOC(C)=O + [H]", "enthalpy_of_homolysis_kcal_per_mol": 112.8}
{"bond": "C-C", "radicals_formed": "C=[C]C + [CH]=NOC(C)=O", "enthalpy_of_homolysis_kcal_per_mol": 109.5}
{"bond": "C-H", "radicals_formed": "C=C(C)[C]=NOC(C)=O + [H]", "enthalpy_of_homolysis_kcal_per_mol": 105.0}
{"bond": "C-H", "radicals_formed": "[CH2]C(=O)ON=CC(=C)C + [H]", "enthalpy_of_homolysis_kcal_per_mol": 98.5}
{"bond": "C-C", "radicals_formed": "C=[C]C=NOC(C)=O + [CH3]", "enthalpy_of_homolysis_kcal_per_mol": 95.5}
{"bond": "C-C", "radicals_formed": "C=C(C)C=NO[C]=O + [CH3]", "enthalpy_of_homolysis_kcal_per_mol": 92.2}
{"bond": "C-H", "radicals_formed": "[CH2]C(=C)C=NOC(C)=O + [H]", "enthalpy_of_homolysis_kcal_per_mol": 91.0}
{"bond": "C-O", "radicals_formed": "C=C(C)C=N[O] + C[C]=O", "enthalpy_of_homolysis_kcal_per_mol": 73.1}
{"bond": "N-O", "radicals_formed": "C=C(C)C=[N] + CC([O])=O", "enthalpy_of_homolysis_kcal_per_mol": 51.6}

### CC=CCNC(C)=O

{"bond": "C-H", "radicals_formed": "CC=[C]CNC(C)=O + [H]", "enthalpy_of_homolysis_kcal_per_mol": 109.7}
{"bond": "C-H", "radicals_formed": "C[C]=CCNC(C)=O + [H]", "enthalpy_of_homolysis_kcal_per_mol": 108.1}
{"bond": "N-H", "radicals_formed": "CC=CC[N]C(C)=O + [H]", "enthalpy_of_homolysis_kcal_per_mol": 107.7}
{"bond": "C-C", "radicals_formed": "[CH3] + [CH]=CCNC(C)=O", "enthalpy_of_homolysis_kcal_per_mol": 101.7}
{"bond": "C-H", "radicals_formed": "[CH2]C(=O)NCC=CC + [H]", "enthalpy_of_homolysis_kcal_per_mol": 98.5}
{"bond": "C-N", "radicals_formed": "CC=CC[NH] + C[C]=O", "enthalpy_of_homolysis_kcal_per_mol": 96.7}
{"bond": "C-C", "radicals_formed": "[CH]=CC + [CH2]NC(C)=O", "enthalpy_of_homolysis_kcal_per_mol": 94.4}
{"bond": "C-C", "radicals_formed": "CC=CCN[C]=O + [CH3]", "enthalpy_of_homolysis_kcal_per_mol": 87.9}
{"bond": "C-H", "radicals_formed": "[CH2]C=CCNC(C)=O + [H]", "enthalpy_of_homolysis_kcal_per_mol": 87.6}
{"bond": "C-N", "radicals_formed": "[CH2]C=CC + CC([NH])=O", "enthalpy_of_homolysis_kcal_per_mol": 80.6}
{"bond": "C-H", "radicals_formed": "CC=C[CH]NC(C)=O + [H]", "enthalpy_of_homolysis_kcal_per_mol": 79.8}

### COCCC(=N)N

{"bond": "N-H", "radicals_formed": "COCCC([NH])=N + [H]", "enthalpy_of_homolysis_kcal_per_mol": 101.1}
{"bond": "C-N", "radicals_formed": "COCC[C]=N + [NH2]", "enthalpy_of_homolysis_kcal_per_mol": 97.8}
{"bond": "C-H", "radicals_formed": "[CH2]OCCC(=N)N + [H]", "enthalpy_of_homolysis_kcal_per_mol": 96.9}
{"bond": "N-H", "radicals_formed": "COCCC(=[N])N + [H]", "enthalpy_of_homolysis_kcal_per_mol": 95.5}
{"bond": "C-H", "radicals_formed": "CO[CH]CC(=N)N + [H]", "enthalpy_of_homolysis_kcal_per_mol": 95.4}
{"bond": "C-H", "radicals_formed": "COC[CH]C(=N)N + [H]", "enthalpy_of_homolysis_kcal_per_mol": 93.9}
{"bond": "C-C", "radicals_formed": "[CH2]COC + N=[C]N", "enthalpy_of_homolysis_kcal_per_mol": 91.8}
{"bond": "C-O", "radicals_formed": "C[O] + [CH2]CC(=N)N", "enthalpy_of_homolysis_kcal_per_mol": 87.2}
{"bond": "C-O", "radicals_formed": "[CH3] + N=C(N)CC[O]", "enthalpy_of_homolysis_kcal_per_mol": 84.2}
{"bond": "C-C", "radicals_formed": "[CH2]OC + [CH2]C(=N)N", "enthalpy_of_homolysis_kcal_per_mol": 81.3}

### NCC(=O)CS

{"bond": "N-H", "radicals_formed": "[NH]CC(=O)CS + [H]", "enthalpy_of_homolysis_kcal_per_mol": 100.7}
{"bond": "S-H", "radicals_formed": "NCC(=O)C[S] + [H]", "enthalpy_of_homolysis_kcal_per_mol": 87.8}
{"bond": "C-H", "radicals_formed": "NCC(=O)[CH]S + [H]", "enthalpy_of_homolysis_kcal_per_mol": 81.8}
{"bond": "C-N", "radicals_formed": "[NH2] + [CH2]C(=O)CS", "enthalpy_of_homolysis_kcal_per_mol": 80.5}
{"bond": "C-C", "radicals_formed": "[CH2]N + O=[C]CS", "enthalpy_of_homolysis_kcal_per_mol": 77.6}
{"bond": "C-C", "radicals_formed": "NC[C]=O + [CH2]S", "enthalpy_of_homolysis_kcal_per_mol": 76.6}
{"bond": "C-H", "radicals_formed": "N[CH]C(=O)CS + [H]", "enthalpy_of_homolysis_kcal_per_mol": 75.9}
{"bond": "C-S", "radicals_formed": "[CH2]C(=O)CN + [SH]", "enthalpy_of_homolysis_kcal_per_mol": 68.4}

### OCC(O)Br

{"bond": "O-H", "radicals_formed": "[O]CC(O)Br + [H]", "enthalpy_of_homolysis_kcal_per_mol": 108.3}
{"bond": "O-H", "radicals_formed": "[O]C(Br)CO + [H]", "enthalpy_of_homolysis_kcal_per_mol": 106.9}
{"bond": "C-O", "radicals_formed": "OC[CH]Br + [OH]", "enthalpy_of_homolysis_kcal_per_mol": 99.6}
{"bond": "C-H", "radicals_formed": "OC[C](O)Br + [H]", "enthalpy_of_homolysis_kcal_per_mol": 98.6}
{"bond": "C-H", "radicals_formed": "O[CH]C(O)Br + [H]", "enthalpy_of_homolysis_kcal_per_mol": 95.3}
{"bond": "C-O", "radicals_formed": "[OH] + [CH2]C(O)Br", "enthalpy_of_homolysis_kcal_per_mol": 95.0}
{"bond": "C-C", "radicals_formed": "[CH2]O + O[CH]Br", "enthalpy_of_homolysis_kcal_per_mol": 88.1}
{"bond": "C-Br", "radicals_formed": "O[CH]CO + [Br]", "enthalpy_of_homolysis_kcal_per_mol": 70.2}

### CSCCC(C)C

{"bond": "C-H", "radicals_formed": "[CH2]C(C)CCSC + [H]", "enthalpy_of_homolysis_kcal_per_mol": 101.7}
{"bond": "C-H", "radicals_formed": "CSC[CH]C(C)C + [H]", "enthalpy_of_homolysis_kcal_per_mol": 97.8}
{"bond": "C-H", "radicals_formed": "CSCC[C](C)C + [H]", "enthalpy_of_homolysis_kcal_per_mol": 96.5}
{"bond": "C-H", "radicals_formed": "[CH2]SCCC(C)C + [H]", "enthalpy_of_homolysis_kcal_per_mol": 93.2}
{"bond": "C-H", "radicals_formed": "CS[CH]CC(C)C + [H]", "enthalpy_of_homolysis_kcal_per_mol": 92.5}
{"bond": "C-C", "radicals_formed": "C[CH]CCSC + [CH3]", "enthalpy_of_homolysis_kcal_per_mol": 88.2}
{"bond": "C-C", "radicals_formed": "[CH2]CSC + C[CH]C", "enthalpy_of_homolysis_kcal_per_mol": 86.5}
{"bond": "C-C", "radicals_formed": "[CH2]SC + [CH2]C(C)C", "enthalpy_of_homolysis_kcal_per_mol": 81.5}
{"bond": "C-S", "radicals_formed": "[CH3] + CC(C)CC[S]", "enthalpy_of_homolysis_kcal_per_mol": 73.2}
{"bond": "C-S", "radicals_formed": "C[S] + [CH2]CC(C)C", "enthalpy_of_homolysis_kcal_per_mol": 72.8}

### CC(Cl)C=O

{"bond": "C-H", "radicals_formed": "[CH2]C(Cl)C=O + [H]", "enthalpy_of_homolysis_kcal_per_mol": 102.0}
{"bond": "C-H", "radicals_formed": "CC(Cl)[C]=O + [H]", "enthalpy_of_homolysis_kcal_per_mol": 90.2}
{"bond": "C-H", "radicals_formed": "C[C](Cl)C=O + [H]", "enthalpy_of_homolysis_kcal_per_mol": 85.2}
{"bond": "C-C", "radicals_formed": "[CH3] + O=C[CH]Cl", "enthalpy_of_homolysis_kcal_per_mol": 80.2}
{"bond": "C-C", "radicals_formed": "C[CH]Cl + [CH]=O", "enthalpy_of_homolysis_kcal_per_mol": 79.3}
{"bond": "C-Cl", "radicals_formed": "C[CH]C=O + [Cl]", "enthalpy_of_homolysis_kcal_per_mol": 73.1}

### C#Cc1ccccc1O

{"bond": "C-C", "radicals_formed": "[C]#C + Oc1[c]cccc1", "enthalpy_of_homolysis_kcal_per_mol": 142.8}
{"bond": "C-H", "radicals_formed": "[C]#Cc1ccccc1O + [H]", "enthalpy_of_homolysis_kcal_per_mol": 126.8}
{"bond": "C-O", "radicals_formed": "C#Cc1[c]cccc1 + [OH]", "enthalpy_of_homolysis_kcal_per_mol": 115.3}
{"bond": "C-H", "radicals_formed": "C#Cc1ccc[c]c1O + [H]", "enthalpy_of_homolysis_kcal_per_mol": 115.0}
{"bond": "C-H", "radicals_formed": "C#Cc1c[c]ccc1O + [H]", "enthalpy_of_homolysis_kcal_per_mol": 113.9}
{"bond": "C-H", "radicals_formed": "C#Cc1[c]cccc1O + [H]", "enthalpy_of_homolysis_kcal_per_mol": 113.8}
{"bond": "C-H", "radicals_formed": "C#Cc1cc[c]cc1O + [H]", "enthalpy_of_homolysis_kcal_per_mol": 112.8}
{"bond": "O-H", "radicals_formed": "C#Cc1ccccc1[O] + [H]", "enthalpy_of_homolysis_kcal_per_mol": 90.1}